## Enthalpies of homolysis of CSCS(C)(=O)=O (computed, gas phase, 298.15 K, ±0.019 eV)

| bond | radicals formed | enthalpy of homolysis (eV) |
| --- | --- | --- |
| C-H | [CH2]S(=O)(=O)CSC + [H] | 4.547 |
| C-H | [CH2]SCS(C)(=O)=O + [H] | 4.158 |
| C-H | CS[CH]S(C)(=O)=O + [H] | 4.055 |
| C-S | [CH3] + CS(=O)(=O)C[S] | 3.321 |
| C-S | C[S] + [CH2]S(C)(=O)=O | 3.310 |
| C-S | CSC[S](=O)=O + [CH3] | 3.134 |
| C-S | [CH2]SC + C[S](=O)=O | 2.804 |